Distorted molecules: computed positions (bohr) and forces (hartree/bohr, ±0.00018); atoms in the order of the SMILES, hydrogens last

**C/C=C/C=C/C=C/COC**

Energy above the relaxed shape: 0.2880 hartree

atom x y z Fx Fy Fz
C1 -1.084 2.990 -9.076 0.0836 0.0847 -0.1266
C2 0.408 2.300 -7.083 0.0437 -0.0604 0.1823
C3 -0.806 0.768 -4.886 0.1128 0.0839 -0.0884
C4 0.554 0.365 -2.659 0.0606 0.0035 -0.0005
C5 -0.501 -0.763 -0.618 -0.1124 -0.0159 -0.1147
C6 0.517 -1.250 1.483 0.1713 -0.0300 0.2325
C7 -0.206 -2.261 3.964 -0.1291 -0.0378 -0.1952
C8 0.815 -3.465 5.971 0.1199 0.0442 0.1272
O9 -0.441 -2.654 8.393 0.0089 0.0473 -0.0496
C10 -0.262 0.151 8.219 0.0425 -0.0282 0.1677
H11 -0.996 5.101 -9.777 -0.0024 -0.0275 0.0288
H12 -2.869 2.555 -8.921 -0.0940 -0.0299 0.0035
H13 -0.153 2.362 -10.940 -0.0198 -0.0082 0.0199
H14 2.483 2.917 -6.423 -0.0490 -0.0091 -0.0315
H15 -2.579 0.263 -5.366 -0.0606 -0.0227 0.0024
H16 2.847 0.788 -2.463 -0.0663 -0.0022 -0.0102
H17 -2.359 -1.786 -0.892 0.0101 0.0236 -0.0006
H18 2.805 -0.732 1.661 -0.0543 -0.0036 -0.0076
H19 -2.257 -3.566 3.332 0.0406 0.0452 0.0246
H20 1.268 -5.391 6.461 -0.0086 -0.0110 -0.0241
H21 3.064 -2.270 6.205 -0.0488 -0.0370 -0.0059
H22 -1.354 0.940 10.189 0.0266 -0.0204 -0.0634
H23 1.894 0.714 8.547 -0.0393 -0.0147 -0.0032
H24 -0.670 1.075 6.636 -0.0361 0.0261 -0.0673

**C#CCC(=C)CO/C=C\C#CC**

Energy above the relaxed shape: 0.0159 hartree

atom x y z Fx Fy Fz
C1 7.422 -2.425 1.951 -0.0700 0.0064 -0.0026
C2 5.111 -2.221 1.851 0.0423 -0.0011 0.0027
C3 2.363 -1.979 1.755 -0.0055 -0.0210 -0.0048
C4 1.180 -0.301 3.722 0.0234 0.0025 0.0164
C5 2.574 0.991 5.438 -0.0358 -0.0100 -0.0086
C6 -1.629 -0.249 3.674 0.0044 0.0472 -0.0182
O7 -2.514 0.420 1.108 0.0020 -0.0205 0.0373
C8 -1.975 2.790 0.457 -0.0028 0.0112 -0.0287
C9 -2.099 3.468 -2.000 0.0100 0.0297 0.0115
C10 -2.660 1.798 -4.010 0.0197 0.0599 0.0726
C11 -3.109 0.426 -5.669 -0.0209 -0.0635 -0.0827
C12 -3.663 -1.270 -7.786 -0.0214 0.0138 -0.0164
H13 9.362 -2.608 2.020 0.0255 -0.0025 0.0007
H14 1.776 -1.333 -0.111 0.0013 0.0025 -0.0017
H15 1.540 -3.934 1.871 0.0049 0.0159 0.0024
H16 4.562 0.777 5.548 0.0147 0.0004 -0.0014
H17 1.618 2.132 6.857 0.0031 -0.0004 -0.0033
H18 -2.325 1.131 5.063 0.0001 0.0000 -0.0062
H19 -2.473 -1.969 4.111 -0.0121 -0.0335 0.0017
H20 -1.527 4.184 1.875 0.0012 -0.0022 0.0061
H21 -1.676 5.505 -2.378 -0.0061 -0.0228 -0.0001
H22 -5.755 -1.277 -8.254 0.0249 0.0032 0.0050
H23 -3.195 -3.172 -7.323 0.0051 -0.0151 0.0049
H24 -2.599 -0.774 -9.530 -0.0079 -0.0001 0.0133